Tautomers (calculated, isolated molecules, 298.15 K, ±1 to 3 kJ/mol):

tautomer A,tautomer B,ΔH (A to B) (kJ/mol),ΔG (A to B) (kJ/mol)
CC(CCc1ccccc1)OC(=O)CC(F)F,CC(CCc1ccccc1)OC(O)=CC(F)F,108.9,111.9
CCC=CS,CCCC=S,4.7,6.6